## Effects of one substituent (computed, isolated molecules, 298.15 K, from a machine-learned potential, ±0.5 kcal/mol)

### Bond dissociation enthalpy

substituent: molecule | product | bond dissociation enthalpy (kcal/mol)
- isopropyl: CC(=O)Oc1ccc(C(C)C)cc1 | CC(=O)Oc1c[c]c(C(C)C)cc1 + [H] | 112.2
- phenyl: CC(=O)Oc1ccc(-c2ccccc2)cc1 | CC(=O)Oc1c[c]c(-c2ccccc2)cc1 + [H] | 112.7
- aminomethyl: CC(=O)Oc1ccc(CN)cc1 | CC(=O)Oc1c[c]c(CN)cc1 + [H] | 112.7
- hydroxymethyl: CC(=O)Oc1ccc(CO)cc1 | CC(=O)Oc1c[c]c(CO)cc1 + [H] | 112.9
- hydroxy: CC(=O)Oc1ccc(O)cc1 | CC(=O)Oc1c[c]c(O)cc1 + [H] | 113.5
- formyl: CC(=O)Oc1ccc(C=O)cc1 | CC(=O)Oc1c[c]c(C=O)cc1 + [H] | 113.5
- methoxycarbonyl: COC(=O)c1ccc(OC(C)=O)cc1 | COC(=O)c1[c]cc(OC(C)=O)cc1 + [H] | 113.9
- carboxy: CC(=O)Oc1ccc(C(=O)O)cc1 | CC(=O)Oc1c[c]c(C(=O)O)cc1 + [H] | 114.0
- bromo: CC(=O)Oc1ccc(Br)cc1 | CC(=O)Oc1c[c]c(Br)cc1 + [H] | 114.2
- trifluoromethyl: CC(=O)Oc1ccc(C(F)(F)F)cc1 | CC(=O)Oc1c[c]c(C(F)(F)F)cc1 + [H] | 114.3
- cyano: CC(=O)Oc1ccc(C#N)cc1 | CC(=O)Oc1c[c]c(C#N)cc1 + [H] | 114.4
- methylsulfonyl: CC(=O)Oc1ccc(S(C)(=O)=O)cc1 | CC(=O)Oc1c[c]c(S(C)(=O)=O)cc1 + [H] | 114.6

- H: CC(=O)CNC(=O)CN | CC(=O)CNC(=O)C[NH] + [H] | 99.8
- tert-butyl: CC(=O)CNC(=O)C(N)C(C)(C)C | CC(=O)CNC(=O)C([NH])C(C)(C)C + [H] | 100.0
- ethyl: CCC(N)C(=O)NCC(C)=O | CCC([NH])C(=O)NCC(C)=O + [H] | 100.4
- dimethylamino: CC(=O)CNC(=O)C(N)N(C)C | CC(=O)CNC(=O)C([NH])N(C)C + [H] | 100.6
- methyl: CC(=O)CNC(=O)C(C)N | CC(=O)CNC(=O)C(C)[NH] + [H] | 100.6
- mercapto: CC(=O)CNC(=O)C(N)S | CC(=O)CNC(=O)C([NH])S + [H] | 101.1
- carbamoyl: CC(=O)CNC(=O)C(N)C(N)=O | CC(=O)CNC(=O)C([NH])C(N)=O + [H] | 101.3
- fluoro: CC(=O)CNC(=O)C(N)F | CC(=O)CNC(=O)C([NH])F + [H] | 101.9
- hydroxymethyl: CC(=O)CNC(=O)C(N)CO | CC(=O)CNC(=O)C([NH])CO + [H] | 101.9
- ethynyl: C#CC(N)C(=O)NCC(C)=O | C#CC([NH])C(=O)NCC(C)=O + [H] | 102.2
- carboxy: CC(=O)CNC(=O)C(N)C(=O)O | CC(=O)CNC(=O)C([NH])C(=O)O + [H] | 102.6
- trifluoromethyl: CC(=O)CNC(=O)C(N)C(F)(F)F | CC(=O)CNC(=O)C([NH])C(F)(F)F + [H] | 103.2

### Proton affinity

substituent: molecule | product | proton affinity (kcal/mol)
- cyano: N#CCC=S | N#CCC=[SH+] | 178.4
- bromo: S=CCBr | [SH+]=CCBr | 188.1
- fluoro: FCC=S | FCC=[SH+] | 189.3
- cyanomethyl: N#CCCC=S | N#CCCC=[SH+] | 190.0
- 4-pyridyl: S=CCc1ccncc1 | [SH+]=CCc1ccncc1 | 193.1
- acetyl: CC(=O)CC=S | CC(=O)CC=[SH+] | 193.8
- propynyl: CC#CCC=S | CC#CCC=[SH+] | 194.7
- vinyl: C=CCC=S | C=CCC=[SH+] | 195.5
- phenoxy: S=CCOc1ccccc1 | [SH+]=CCOc1ccccc1 | 198.4
- dihydroxyboryl: OB(O)CC=S | OB(O)CC=[SH+] | 199.5
- silyl: [SiH3]CC=S | [SiH3]CC=[SH+] | 200.1
- 2-hydroxyethyl: OCCCC=S | OCCCC=[SH+] | 202.6